# Electron affinities of radicals, computed (gas phase, 298.15 K, from a machine-learned potential, ±3 kJ/mol)

| radical | anion | electron affinity (kJ/mol) |
| --- | --- | --- |
| CN(c1nnncc1[N]CC(F)(F)F)c1cnnc2cc[nH]c12 | CN(c1nnncc1[N-]CC(F)(F)F)c1cnnc2cc[nH]c12 | 331.4 |
| CN(c1cnnc2c1[N]C=C2)c1nnncc1NCC(F)(F)F | CN(c1nnncc1NCC(F)(F)F)c1cnnc2cc[n-]c12 | 350.1 |
| CN1C(C#N)CCC(B([O])O)C1(N)C=O | CN1C(C#N)CCC(B([O-])O)C1(N)C=O | 353.3 |